## Tautomeric equilibria, computed (gas phase, 298.15 K, from a machine-learned potential, ±0.7 kcal/mol)

tautomer A: tautomer B, ΔH (A to B) (kcal/mol), ΔG (A to B) (kcal/mol), B at equilibrium (%)
- CC(=O)NC1CN(Cc2ccccc2)CCO1: C=C(O)NC1CN(Cc2ccccc2)CCO1, 23.8, 23.8, <1
- CC(=O)NC1CN(Cc2ccccc2)CCO1: CC(O)=NC1CN(Cc2ccccc2)CCO1, 10.5, 10.6, <1